Geometry, computed (isolated molecules, Å, at the energy minimum):

**CCOc1ncc(N(C)C)c(NN)c1NC(=O)n1cccc1, C14H20N6O2**

Rotational constants (GHz): 0.473, 0.184, 0.141

42
C14H20N6O2
C 1.216 -4.214 0.185
C -0.045 -3.389 0.209
O 0.364 -2.015 0.242
C -0.623 -1.092 0.257
N -1.876 -1.474 0.303
C -2.795 -0.487 0.364
C -2.498 0.855 0.369
N -3.477 1.887 0.432
C -4.772 1.536 -0.125
C -3.623 2.425 1.783
C -1.132 1.258 0.275
N -0.893 2.607 0.268
N 0.256 3.198 -0.302
C -0.180 0.245 0.237
N 1.231 0.453 0.209
C 1.888 0.526 -0.988
O 1.410 0.991 -2.000
N 3.221 0.086 -0.948
C 3.812 -0.794 -0.054
C 5.119 -0.946 -0.417
C 5.343 -0.133 -1.571
C 4.163 0.477 -1.880
H 1.821 -3.968 -0.686
H 1.810 -4.038 1.081
H 0.963 -5.272 0.145
H -0.659 -3.601 1.084
H -0.659 -3.554 -0.675
H -3.825 -0.814 0.399
H -4.642 1.118 -1.120
H -5.374 2.440 -0.198
H -5.324 0.815 0.493
H -2.647 2.689 2.183
H -4.096 1.699 2.457
H -4.240 3.322 1.746
H -1.732 3.121 0.040
H 0.538 2.667 -1.121
H 1.005 3.139 0.373
H 1.728 -0.025 0.941
H 3.240 -1.295 0.707
H 5.832 -1.585 0.073
H 6.267 -0.019 -2.109
H 3.885 1.160 -2.661

**CCOc1ncc(NC/C(=N\[C@H]2CCCNCC2)n2ncnn2)s1, C14H22N8OS**

Rotational constants (GHz): 0.252, 0.170, 0.122

46
C14H22N8OS
C 2.063 -1.671 -5.322
C 2.354 -1.164 -3.934
O 1.538 0.009 -3.739
C 1.674 0.590 -2.551
N 2.454 0.193 -1.598
C 2.339 1.043 -0.517
C 1.484 2.087 -0.650
N 1.161 3.038 0.329
C -0.168 2.896 0.921
C -0.178 1.662 1.786
N -0.747 0.548 1.659
C -1.560 0.219 0.498
C -0.893 -0.963 -0.220
C -0.626 -2.180 0.664
C -1.811 -3.142 0.798
N -3.130 -2.543 0.969
C -3.195 -1.334 1.778
C -2.984 -0.044 0.987
N 0.681 1.800 2.931
N 0.846 2.952 3.570
C 1.720 2.607 4.499
N 2.084 1.308 4.418
N 1.416 0.807 3.414
S 0.731 2.013 -2.240
H 1.011 -1.931 -5.425
H 2.310 -0.918 -6.067
H 2.660 -2.561 -5.517
H 2.103 -1.893 -3.165
H 3.398 -0.884 -3.805
H 2.912 0.853 0.378
H 1.334 3.987 0.032
H -0.347 3.760 1.557
H -0.968 2.832 0.181
H -1.602 1.042 -0.221
H 0.055 -0.600 -0.620
H -1.513 -1.234 -1.080
H 0.217 -2.743 0.257
H -0.309 -1.831 1.647
H -1.617 -3.808 1.641
H -1.870 -3.774 -0.089
H -3.550 -2.368 0.067
H -2.462 -1.411 2.582
H -4.177 -1.284 2.251
H -3.643 -0.068 0.114
H -3.298 0.811 1.592
H 2.100 3.290 5.236